**Isomers (calculated, isolated molecules, 298.15 K)**

**C7H9ClF2S (±0.009 eV)**

isomer,enthalpy above the lowest of these (eV)
C=C[C@H](CCl)S/C=C\C(F)F,0.006
C=C[C@H](CCl)S/C=C/C(F)F,0.000

**C6H15N (±0.014 eV)**

isomer,enthalpy above the lowest of these (eV)
CC[C@H](C)N(C)C,0.667
CC(C)CN(C)C,0.616
CC[C@H](C)CCN,0.235
CCC[C@H](N)CC,0.143
CCCC[C@H](C)N,0.126
CC(C)C[C@H](C)N,0.055
C[C@H](N)C(C)(C)C,0.009
CCCC(C)(C)N,0.000

**C7H7N3O (±0.02 eV)**

isomer,enthalpy above the lowest of these (eV)
O=C[C@H]1CCc2cnnnc21,2.362
ONc1cnc2[nH]ccc2c1,1.727
ONc1ccc2nc[nH]c2c1,1.484
N#C[C@H]1CCN(C#N)C(=O)C1,0.781
CC(=O)Nc1ccc(C#N)[nH]1,0.000

**C7H9BrClN3O3S (±0.011 eV)**

isomer,enthalpy above the lowest of these (eV)
CN[C@H]1O[C@](Br)(C#N)S[C@@H](Cl)[C@@H]1O/C=N\O,0.050
CN[C@H]1O[C@](Br)(C#N)S[C@@H](Cl)[C@H]1O/C=N\O,0.013
CN[C@H]1O[C@](Br)(C#N)S[C@@H](Cl)[C@H]1O/C=N/O,0.004
CN[C@H]1O[C@](Br)(C#N)S[C@H](Cl)[C@@H]1O/C=N/O,0.000

**C6H9ClS (±0.016 eV)**

isomer,enthalpy above the lowest of these (eV)
C=C(/C=C/CCl)SC,0.046
C=C(/C=C/SC)CCl,0.015
CS/C=C\C=C\CCl,0.000

**C15H21FN6O (±0.014 eV)**

isomer,enthalpy above the lowest of these (eV)
CCOc1cn([C@H](C)N2c3nn[nH]c3[C@@H]3CCCC[C@H]32)nc1F,0.168
CCOc1cn([C@H](C)N2c3nn[nH]c3[C@H]3CCCC[C@H]32)nc1F,0.092
CCOc1cn([C@H](C)N2c3nn[nH]c3[C@H]3CCCC[C@@H]32)nc1F,0.068
CCOc1cn([C@H](C)N2c3nn[nH]c3[C@@H]3CCCC[C@@H]32)nc1F,0.000